Vibrations (calculated, isolated molecules, harmonic)

C[C@@H]1COc2[nH]c([C@H](O)c3ccccc3)cc21, C14H15NO2:

Harmonic vibrations (cm^-1): 13, 27, 44, 94, 98, 147, 177, 220, 243, 261, 279, 296, 340, 370, 407, 410, 434, 456, 481, 506, 598, 626, 655, 684, 691, 712, 722, 744, 764, 812, 830, 846, 865, 878, 936, 941, 961, 993, 994, 1008, 1017, 1029, 1045, 1054, 1100, 1104, 1141, 1153, 1164, 1173, 1193, 1205, 1223, 1240, 1256, 1268, 1318, 1342, 1355, 1358, 1371, 1398, 1404, 1410, 1442, 1483, 1499, 1504, 1509, 1532, 1548, 1576, 1633, 1651, 1654, 3014, 3030, 3050, 3067, 3108, 3116, 3134, 3169, 3182, 3192, 3205, 3220, 3237, 3668, 3836
Zero-point energy: 694.7 kJ/mol
Entropy at 298.15 K (vibrations below 60 cm^-1 counted as 60): 509.4 J/(mol K)
Rotational constants (GHz): 0.997, 0.253, 0.239

CC(=O)O[C@@H](CCN)C(F)F, C6H11F2NO2:

Harmonic vibrations (cm^-1): 44, 49, 70, 74, 95, 148, 167, 210, 246, 288, 324, 348, 402, 443, 506, 570, 602, 630, 684, 825, 858, 896, 943, 978, 1024, 1047, 1069, 1073, 1117, 1127, 1134, 1153, 1220, 1274, 1283, 1322, 1345, 1369, 1389, 1401, 1412, 1441, 1461, 1480, 1486, 1488, 1522, 1660, 1805, 3000, 3054, 3067, 3080, 3092, 3106, 3142, 3172, 3183, 3500, 3589
Zero-point energy: 469.5 kJ/mol
Entropy at 298.15 K (vibrations below 60 cm^-1 counted as 60): 464.7 J/(mol K)
Rotational constants (GHz): 1.350, 0.791, 0.610

NCC(=C=O)c1ccco1, C7H7NO2:

Harmonic vibrations (cm^-1): 55, 95, 103, 121, 192, 270, 297, 399, 467, 505, 548, 603, 668, 690, 736, 794, 852, 871, 895, 898, 925, 1024, 1057, 1099, 1109, 1169, 1195, 1242, 1296, 1362, 1376, 1414, 1421, 1491, 1560, 1637, 1673, 2177, 3057, 3111, 3256, 3269, 3298, 3505, 3588
Zero-point energy: 343.1 kJ/mol
Entropy at 298.15 K (vibrations below 60 cm^-1 counted as 60): 401.2 J/(mol K)
Rotational constants (GHz): 1.951, 1.090, 0.736

COc1ccc(/C=C(/C)[S@@](C)=O)cc1, C11H14O2S:

Harmonic vibrations (cm^-1): 15, 28, 56, 97, 108, 158, 170, 198, 221, 237, 262, 270, 302, 305, 341, 392, 424, 450, 489, 520, 534, 575, 601, 649, 687, 730, 785, 826, 835, 857, 881, 952, 959, 968, 978, 1005, 1031, 1066, 1081, 1107, 1126, 1144, 1183, 1199, 1213, 1238, 1290, 1318, 1327, 1338, 1354, 1416, 1447, 1453, 1468, 1472, 1480, 1488, 1507, 1517, 1552, 1620, 1660, 1687, 3024, 3042, 3043, 3094, 3112, 3126, 3136, 3154, 3155, 3161, 3176, 3202, 3206, 3222
Zero-point energy: 595.1 kJ/mol
Entropy at 298.15 K (vibrations below 60 cm^-1 counted as 60): 507.9 J/(mol K)
Rotational constants (GHz): 1.391, 0.294, 0.267

COc1ccc(/C=C(\C)[S@@](C)=O)cc1, C11H14O2S:

Harmonic vibrations (cm^-1): 32, 49, 77, 96, 109, 165, 193, 205, 222, 248, 252, 273, 300, 337, 363, 416, 427, 430, 465, 503, 542, 569, 642, 686, 723, 745, 777, 826, 842, 855, 925, 948, 960, 975, 979, 982, 1030, 1054, 1082, 1107, 1129, 1142, 1183, 1198, 1213, 1248, 1291, 1324, 1331, 1338, 1379, 1418, 1452, 1456, 1471, 1480, 1496, 1500, 1507, 1517, 1554, 1619, 1659, 1693, 3024, 3025, 3044, 3089, 3094, 3118, 3136, 3152, 3158, 3160, 3181, 3198, 3214, 3221
Zero-point energy: 597.1 kJ/mol
Entropy at 298.15 K (vibrations below 60 cm^-1 counted as 60): 503.0 J/(mol K)
Rotational constants (GHz): 1.989, 0.232, 0.214

O=Cc1coc(Cc2ccccc2)n1, C11H9NO2:

Harmonic vibrations (cm^-1): 10, 24, 50, 108, 160, 196, 235, 282, 317, 364, 409, 464, 510, 576, 628, 633, 699, 708, 739, 769, 806, 818, 843, 859, 907, 935, 975, 989, 1008, 1016, 1019, 1020, 1050, 1101, 1148, 1168, 1177, 1200, 1227, 1244, 1280, 1328, 1331, 1357, 1374, 1424, 1476, 1490, 1534, 1611, 1628, 1636, 1654, 1754, 2980, 3068, 3130, 3175, 3176, 3188, 3198, 3209, 3306
Zero-point energy: 464.7 kJ/mol
Entropy at 298.15 K (vibrations below 60 cm^-1 counted as 60): 449.6 J/(mol K)
Rotational constants (GHz): 1.810, 0.328, 0.319